# Calculated conformers of NC(=O)[C@@H]1CC[C@H]1N (isolated molecules, atoms numbered as in the SMILES, hydrogens last, from a machine-learned potential, ±0.4 kJ/mol)

conformer	shape	energy above the lowest (kJ/mol)
1	H9-N1-C2-O3 168°; N1-C2-C4-C5 160°; C6-C7-N8-H17 41°	0.0
2	H9-N1-C2-O3 -7°; N1-C2-C4-C5 -132°; C6-C7-N8-H17 61°	8.1
3	H9-N1-C2-O3 -174°; N1-C2-C4-C5 -37°; C6-C7-N8-H17 176°	9.0
4	H9-N1-C2-O3 7°; N1-C2-C4-C5 137°; C6-C7-N8-H17 60°	17.4

18
NC(=O)[C@@H]1CC[C@H]1N conformer 1, 0.0 kJ/mol
N -2.0879 1.1755 -0.5687
C -0.8947 1.0460 -1.2121
O -0.7445 1.2693 -2.3982
C 0.2147 0.5981 -0.2997
C 1.4911 -0.0383 -0.8704
C 1.4945 -0.9900 0.3509
C -0.0168 -0.6951 0.5052
N -0.6989 -0.5458 1.7722
H -2.1896 0.8017 0.3609
H -2.9042 1.3598 -1.1228
H 0.4617 1.4066 0.3938
H 1.2728 -0.5614 -1.7989
H 2.3515 0.6070 -1.0157
H 1.8038 -2.0226 0.2060
H 2.0506 -0.5567 1.1834
H -0.5882 -1.3954 -0.1069
H -0.1296 -0.0163 2.4206
H -0.8861 -1.4424 2.2005

18
NC(=O)[C@@H]1CC[C@H]1N conformer 2, 8.1 kJ/mol
N -2.3798 0.7377 1.0564
C -1.2336 0.0069 1.1472
O -0.8703 -0.4961 2.1948
C -0.4178 -0.1015 -0.1100
C 0.0720 -1.5068 -0.5258
C 1.4201 -0.8744 -0.9321
C 1.0877 0.2965 0.0030
N 1.5753 1.6009 -0.3569
H -2.9855 0.7646 1.8569
H -2.7373 1.0284 0.1676
H -0.8773 0.4196 -0.9530
H 0.1741 -2.1326 0.3582
H -0.5026 -2.0273 -1.2869
H 2.3369 -1.4281 -0.7479
H 1.4007 -0.5443 -1.9718
H 1.4091 0.0622 1.0177
H 1.2049 1.8982 -1.2496
H 1.3235 2.2963 0.3322

18
NC(=O)[C@@H]1CC[C@H]1N conformer 3, 9.0 kJ/mol
N 1.0742 -0.8550 -2.2778
C 0.6040 0.2157 -1.5853
O 0.3251 1.2716 -2.1245
C 0.4643 0.0269 -0.1000
C -0.0002 -1.3102 0.5228
C -0.7967 -0.4802 1.5563
C -0.7554 0.7034 0.5754
N -0.7039 2.0329 1.1220
H 1.2171 -1.7405 -1.8327
H 1.1567 -0.7832 -3.2752
H 1.3839 0.3700 0.3809
H -0.6689 -1.8487 -0.1488
H 0.7612 -1.9900 0.8980
H -1.7686 -0.8447 1.8779
H -0.1840 -0.2639 2.4323
H -1.6002 0.6482 -0.1125
H -0.6157 2.7080 0.3732
H 0.1069 2.1395 1.7180

18
NC(=O)[C@@H]1CC[C@H]1N conformer 4, 17.4 kJ/mol
N -0.5768 -0.4403 -2.3240
C 0.5093 -0.7645 -1.5656
O 1.3546 -1.5488 -1.9502
C 0.6180 -0.0581 -0.2396
C 1.0277 -0.9026 0.9831
C 0.1152 -0.0023 1.8437
C -0.6304 0.4100 0.5637
N -1.1353 1.7623 0.5152
H -0.7155 -0.9494 -3.1782
H -1.3515 0.0583 -1.9323
H 1.3033 0.7844 -0.3634
H 0.6404 -1.9162 0.8979
H 2.0838 -0.9456 1.2274
H -0.4659 -0.4543 2.6427
H 0.6676 0.8505 2.2403
H -1.4611 -0.2772 0.3861
H -0.3782 2.4268 0.6097
H -1.6052 1.9670 -0.3563